Reaction enthalpies from bond strengths (computed, isolated molecules, 298.15 K, bond dissociation enthalpies in kJ/mol, ±2 kJ/mol)

COC(=O)c1cncc(C(C)=O)c1 + OO -> CC(=O)c1cncc(C(=O)O)c1 + COO
Broken: C-O in COC(=O)c1cncc(C(C)=O)c1 424, O-O in OO 210
Formed: C-O in CC(=O)c1cncc(C(=O)O)c1 460, O-O in COO 184
ΔH = 634 - 644 = -10 kJ/mol

COC(=O)c1cncc(C(C)C)c1 + ClCl -> Cl + CC(C)c1cncc(C(=O)OCCl)c1
Broken: H-C in COC(=O)c1cncc(C(C)C)c1 415, Cl-Cl in ClCl 242
Formed: H-Cl in Cl 431, C-Cl in CC(C)c1cncc(C(=O)OCCl)c1 343
ΔH = 657 - 774 = -117 kJ/mol

COC(=O)c1cncc(CO)c1 + O -> COO + O=Cc1cncc(CO)c1
Broken: O-C in COC(=O)c1cncc(CO)c1 423, O-H in O 496
Formed: O-O in COO 184, C-H in O=Cc1cncc(CO)c1 381
ΔH = 919 - 565 = 354 kJ/mol

COC(=O)c1cncc(O)c1 + Cl -> CCl + O=C(O)c1cncc(O)c1
Broken: C-O in COC(=O)c1cncc(O)c1 372, Cl-H in Cl 431
Formed: C-Cl in CCl 350, O-H in O=C(O)c1cncc(O)c1 462
ΔH = 803 - 812 = -9 kJ/mol